Conformers (calculated, isolated molecules, atoms numbered as in the SMILES, hydrogens last, from a machine-learned potential, ±0.1 kcal/mol)

[SiH3]c1cc(C2CC2)no1:

conformer: shape, energy above the lowest (kcal/mol)
1: C3-C4-C5-C6 35°, 0.00
2: C3-C4-C5-C6 154°, 0.19

18
[SiH3]c1cc(C2CC2)no1 conformer 1, 0.00 kcal/mol
Si -2.206 1.794 2.141
C -0.715 1.132 1.240
C -0.570 0.182 0.278
C 0.831 0.153 0.013
C 1.572 -0.684 -0.940
C 0.925 -1.050 -2.252
C 1.105 -2.095 -1.195
N 1.470 1.018 0.760
O 0.500 1.644 1.542
H -2.059 1.569 3.588
H -2.356 3.234 1.874
H -3.369 1.053 1.623
H -1.347 -0.408 -0.176
H 2.636 -0.506 -0.945
H -0.072 -0.675 -2.429
H 1.561 -1.087 -3.122
H 0.230 -2.428 -0.657
H 1.864 -2.846 -1.343

18
[SiH3]c1cc(C2CC2)no1 conformer 2, 0.19 kcal/mol
Si -1.815 -2.007 -2.565
C -0.810 -0.971 -1.387
C -0.808 -0.851 -0.033
C 0.201 0.116 0.242
C 0.609 0.641 1.556
C 2.006 1.178 1.739
C 0.851 2.125 1.706
N 0.760 0.537 -0.864
O 0.127 -0.141 -1.901
H -2.754 -2.788 -1.743
H -0.931 -2.905 -3.326
H -2.552 -1.133 -3.493
H -1.433 -1.369 0.674
H 0.163 0.132 2.397
H 2.643 1.141 0.869
H 2.486 0.990 2.687
H 0.720 2.716 0.813
H 0.538 2.589 2.629

CC(=O)COCC1CCC1:

1: C1-C2-C4-O5 -9°; C2-C4-O5-C6 176°; C4-O5-C6-C7 179°; O5-C6-C7-C8 51°, 0.00
2: C1-C2-C4-O5 2°; C2-C4-O5-C6 -178°; C4-O5-C6-C7 -178°; O5-C6-C7-C8 175°, 0.16
3: C1-C2-C4-O5 -31°; C2-C4-O5-C6 -77°; C4-O5-C6-C7 175°; O5-C6-C7-C8 53°, 0.37
4: C1-C2-C4-O5 -178°; C2-C4-O5-C6 -76°; C4-O5-C6-C7 179°; O5-C6-C7-C8 52°, 1.12
5: C1-C2-C4-O5 -177°; C2-C4-O5-C6 -76°; C4-O5-C6-C7 -178°; O5-C6-C7-C8 69°, 1.34

N#Cc1ccc([C@H]2C(=O)NC(=O)[C@H]2S)cc1:

1: C5-C6-C7-C8 156°; C11-C13-S14-H22 -51°, 0.00
2: C5-C6-C7-C8 155°; C11-C13-S14-H22 168°, 1.62
3: C5-C6-C7-C8 -44°; C11-C13-S14-H22 66°, 1.92
4: C5-C6-C7-C8 -24°; C11-C13-S14-H22 63°, 2.12

CN(C)/C=N\CCl:

1: C1-N2-C4-N5 -4°; C4-N5-C6-Cl7 -83°, 0.00
2: C1-N2-C4-N5 -10°; C4-N5-C6-Cl7 -60°, 0.53
3: C1-N2-C4-N5 -172°; C4-N5-C6-Cl7 147°, 2.29
4: C1-N2-C4-N5 -29°; C4-N5-C6-Cl7 -169°, 2.51

16
CN(C)/C=N\CCl conformer 1, 0.00 kcal/mol
C -1.122 0.683 -0.011
N -0.411 -0.572 -0.166
C -1.265 -1.743 -0.178
C 0.931 -0.753 -0.048
N 1.936 0.025 0.140
C 1.816 1.424 0.360
Cl 1.659 2.353 -1.197
H -1.330 0.902 1.040
H -2.074 0.598 -0.532
H -0.570 1.502 -0.458
H -0.664 -2.640 -0.295
H -1.969 -1.685 -1.008
H -1.834 -1.825 0.752
H 1.190 -1.802 -0.161
H 0.971 1.737 0.971
H 2.736 1.796 0.792

16
CN(C)/C=N\CCl conformer 2, 0.53 kcal/mol
C -0.236 -1.305 -0.242
N -0.562 0.092 -0.432
C -1.903 0.315 -0.931
C 0.223 1.168 -0.164
N 1.340 1.347 0.444
C 2.078 0.340 1.113
Cl 1.166 -0.444 2.488
H -0.805 -1.734 0.584
H -0.483 -1.844 -1.157
H 0.816 -1.440 -0.041
H -2.057 -0.236 -1.860
H -2.061 1.373 -1.118
H -2.646 -0.023 -0.205
H -0.222 2.076 -0.563
H 2.422 -0.478 0.483
H 2.931 0.794 1.601

16
CN(C)/C=N\CCl conformer 3, 2.29 kcal/mol
C 1.199 1.189 -1.285
N 0.402 0.332 -0.429
C -0.545 -0.481 -1.171
C 0.115 0.816 0.830
N -0.433 0.242 1.830
C -0.724 -1.154 1.788
Cl -0.539 -1.845 3.434
H 1.901 1.763 -0.687
H 1.771 0.574 -1.979
H 0.577 1.876 -1.868
H -0.025 -1.262 -1.724
H -1.093 0.141 -1.886
H -1.265 -0.944 -0.509
H 0.458 1.835 0.990
H -1.756 -1.356 1.512
H -0.044 -1.725 1.156

16
CN(C)/C=N\CCl conformer 4, 2.51 kcal/mol
C -0.661 -1.129 0.290
N -0.402 0.273 0.569
C -1.486 0.908 1.299
C 0.313 1.080 -0.288
N 1.250 0.840 -1.121
C 1.824 -0.453 -1.287
Cl 3.299 -0.331 -2.301
H 0.247 -1.668 0.051
H -1.374 -1.249 -0.531
H -1.089 -1.580 1.182
H -2.443 0.805 0.777
H -1.273 1.965 1.433
H -1.579 0.451 2.282
H 0.035 2.127 -0.189
H 2.161 -0.891 -0.349
H 1.177 -1.149 -1.817

CC[C@]1(NC(C)=O)CCCCO1:

1: C1-C2-C3-N4 -56°; C2-C3-N4-C5 -62°; C3-N4-C5-C6 169°; C2 on C3 equatorial; N4 on C3 axial, 0.00
2: C1-C2-C3-N4 -177°; C2-C3-N4-C5 -67°; C3-N4-C5-C6 168°; C2 on C3 equatorial; N4 on C3 axial, 0.67
3: C1-C2-C3-N4 64°; C2-C3-N4-C5 -94°; C3-N4-C5-C6 173°; C2 on C3 equatorial; N4 on C3 axial, 0.72
4: C1-C2-C3-N4 55°; C2-C3-N4-C5 62°; C3-N4-C5-C6 0°; C2 on C3 equatorial; N4 on C3 axial, 1.90
5: C1-C2-C3-N4 56°; C2-C3-N4-C5 54°; C3-N4-C5-C6 174°; C2 on C3 equatorial; N4 on C3 axial, 2.14